**Conformers (calculated, isolated molecules, atoms numbered as in the SMILES, hydrogens last, ±0.1 kcal/mol)**

**CC(=O)NCS(=O)(=O)[C@H]1CCCC[C@]2(Cl)CCC[C@@H]2N1**

| conformer | shape | ΔE (kcal/mol) |
| --- | --- | --- |
| 1 | C1-C2-N4-C5 -179°; C2-N4-C5-S6 101°; N4-C5-S6-O7 47°; C5-S6-C9-C10 -175°; hydrogen bond N20-H···O3 2.04 Å | 0.00 |
| 2 | C1-C2-N4-C5 -180°; C2-N4-C5-S6 -100°; N4-C5-S6-O7 -21°; C5-S6-C9-C10 167°; hydrogen bond N20-H···O3 2.03 Å | 0.60 |
| 3 | C1-C2-N4-C5 -179°; C2-N4-C5-S6 112°; N4-C5-S6-O7 161°; C5-S6-C9-C10 68° | 2.21 |
| 4 | C1-C2-N4-C5 -167°; C2-N4-C5-S6 105°; N4-C5-S6-O7 63°; C5-S6-C9-C10 69° | 4.82 |
| 5 | C1-C2-N4-C5 167°; C2-N4-C5-S6 -105°; N4-C5-S6-O7 63°; C5-S6-C9-C10 -59° | 5.05 |

**CC(=O)NCS(=O)(=O)[C@H]1CCCC[C@@]2(Cl)CCC[C@H]2N1**

| conformer | shape | ΔE (kcal/mol) |
| --- | --- | --- |
| 1 | C1-C2-N4-C5 -173°; C2-N4-C5-S6 97°; N4-C5-S6-O7 39°; C5-S6-C9-C10 168° | 0.00 |
| 2 | C1-C2-N4-C5 175°; C2-N4-C5-S6 -100°; N4-C5-S6-O7 -174°; C5-S6-C9-C10 76°; hydrogen bond N20-H···O8 2.20 Å | 2.23 |
| 3 | C1-C2-N4-C5 -177°; C2-N4-C5-S6 98°; N4-C5-S6-O7 48°; C5-S6-C9-C10 173°; hydrogen bond N20-H···O3 2.14 Å | 2.41 |
| 4 | C1-C2-N4-C5 -165°; C2-N4-C5-S6 80°; N4-C5-S6-O7 109°; C5-S6-C9-C10 -74° | 2.95 |
| 5 | C1-C2-N4-C5 -15°; C2-N4-C5-S6 -83°; N4-C5-S6-O7 71°; C5-S6-C9-C10 177° | 4.50 |

**CNc1cc2c(nc1N)[C@H](C(=O)OC(F)(F)F)[C@H](N)NC2**

| conformer | shape | ΔE (kcal/mol) |
| --- | --- | --- |
| 1 | C1-N2-C3-C4 -10°; N7-C8-N9-H27 -11°; C6-C10-C11-O12 -82°; C10-C11-O13-C14 -176°; C11-O13-C14-F15 -62° | 0.00 |
| 2 | C1-N2-C3-C4 11°; N7-C8-N9-H27 11°; C6-C10-C11-O12 -83°; C10-C11-O13-C14 -176°; C11-O13-C14-F15 60° | 0.01 |
| 3 | C1-N2-C3-C4 10°; N7-C8-N9-H27 11°; C6-C10-C11-O12 -80°; C10-C11-O13-C14 -178°; C11-O13-C14-F15 179° | 0.02 |
| 4 | C1-N2-C3-C4 10°; N7-C8-N9-H27 11°; C6-C10-C11-O12 118°; C10-C11-O13-C14 -180°; C11-O13-C14-F15 63° | 1.60 |
| 5 | C1-N2-C3-C4 -10°; N7-C8-N9-H27 -138°; C6-C10-C11-O12 -43°; C10-C11-O13-C14 175°; C11-O13-C14-F15 -60° | 3.93 |